Calculated positions (Å), relaxed molecules. Atoms in the order of the SMILES, hydrogens last

## COc1ccc(CC(=O)/C=C\C(F)(F)F)cc1

atom x y z
C1 -0.06 -3.60 -3.00
O2 -0.64 -2.32 -3.18
C3 -0.29 -1.35 -2.30
C4 0.57 -1.54 -1.22
C5 0.86 -0.46 -0.38
C6 0.31 0.79 -0.60
C7 0.60 1.95 0.33
C8 -0.65 2.26 1.12
O9 -1.33 3.24 0.92
C10 -1.15 1.22 2.09
C11 -0.56 0.81 3.21
C12 0.75 1.30 3.73
F13 1.06 2.52 3.28
F14 0.74 1.35 5.06
F15 1.76 0.48 3.37
C16 -0.56 0.96 -1.68
C17 -0.85 -0.09 -2.52
H18 1.03 -3.55 -3.07
H19 -0.33 -4.02 -2.03
H20 -0.45 -4.22 -3.79
H21 1.02 -2.50 -1.02
H22 1.53 -0.61 0.46
H23 1.42 1.69 1.00
H24 0.87 2.85 -0.23
H25 -2.12 0.82 1.84
H26 -1.04 0.08 3.85
H27 -1.00 1.93 -1.86
H28 -1.52 0.03 -3.37

Bonds of each atom but hydrogen, with their lengths:
C1: O2 1.42, H18 1.09, H19 1.09, H20 1.08
O2: C1 1.42, C3 1.36
C3: O2 1.36, C4 1.39, C17 1.40
C4: C3 1.39, C5 1.40, H21 1.08
C5: C4 1.40, C6 1.38, H22 1.08
C6: C5 1.38, C7 1.51, C16 1.40
C7: C6 1.51, C8 1.51, H23 1.09, H24 1.09
C8: C7 1.51, O9 1.21, C10 1.51
O9: C8 1.21
C10: C8 1.51, C11 1.33, H25 1.08
C11: C10 1.33, C12 1.49, H26 1.08
C12: C11 1.49, F13 1.34, F14 1.33, F15 1.35
F13: C12 1.34
F14: C12 1.33
F15: C12 1.35
C16: C6 1.40, C17 1.38, H27 1.08
C17: C3 1.40, C16 1.38, H28 1.09

Angles: C1–O2–C3 117°, O2–C3–C4 124°, O2–C3–C17 116°, C4–C3–C17 120°, C3–C4–C5 119°, C4–C5–C6 121°, C5–C6–C7 121°, C5–C6–C16 119°, C7–C6–C16 120°, C6–C7–C8 109°, C7–C8–O9 123°, C7–C8–C10 118°, O9–C8–C10 119°, C8–C10–C11 127°, C10–C11–C12 126°, C11–C12–F13 113°, C11–C12–F14 111°, C11–C12–F15 111°, F13–C12–F14 108°, F13–C12–F15 107°, F14–C12–F15 107°, C6–C16–C17 121°, C3–C17–C16 121°

C10=C11 Z: C8 and C12 on the same side

## CP(C)CC(=O)/N=C/[S@](C)=O

atom x y z
C1 2.10 -0.46 -0.56
P2 2.47 1.07 0.39
C3 2.23 2.30 -0.94
C4 0.88 1.30 1.35
C5 -0.34 1.05 0.53
O6 -0.83 1.84 -0.24
N7 -0.85 -0.28 0.67
C8 -2.10 -0.39 0.81
S9 -2.87 -2.01 1.01
C10 -2.13 -2.73 -0.46
O11 -4.31 -1.81 0.76
H12 1.21 -0.38 -1.18
H13 1.98 -1.30 0.12
H14 2.96 -0.67 -1.20
H15 3.03 2.17 -1.67
H16 1.27 2.21 -1.44
H17 2.32 3.31 -0.53
H18 0.88 2.34 1.69
H19 0.92 0.64 2.21
H20 -2.81 0.43 0.88
H21 -2.49 -2.18 -1.33
H22 -1.05 -2.66 -0.37
H23 -2.46 -3.76 -0.50

Bonds of each atom but hydrogen, with their lengths:
C1: P2 1.84, H12 1.09, H13 1.09, H14 1.09
P2: C1 1.84, C3 1.83, C4 1.87
C3: P2 1.83, H15 1.09, H16 1.09, H17 1.09
C4: P2 1.87, C5 1.49, H18 1.09, H19 1.08
C5: C4 1.49, O6 1.21, N7 1.43
O6: C5 1.21
N7: C5 1.43, C8 1.26
C8: N7 1.26, S9 1.80, H20 1.09
S9: C8 1.80, C10 1.80, O11 1.48
C10: S9 1.80, H21 1.09, H22 1.09, H23 1.08
O11: S9 1.48

Angles: C1–P2–C3 99°, C1–P2–C4 101°, C3–P2–C4 100°, P2–C4–C5 113°, C4–C5–O6 125°, C4–C5–N7 113°, O6–C5–N7 122°, C5–N7–C8 116°, N7–C8–S9 121°, C8–S9–C10 95°, C8–S9–O11 106°, C10–S9–O11 109°

N7=C8 E: C5 and S9 on opposite sides

## N=C/C=C\Oc1ccccc1

atom x y z
N1 0.95 -4.30 1.78
C2 0.79 -3.19 1.16
C3 -0.52 -2.57 1.09
C4 -0.77 -1.42 0.44
O5 0.20 -0.78 -0.27
C6 0.02 0.57 -0.48
C7 0.55 1.08 -1.66
C8 0.43 2.44 -1.92
C9 -0.20 3.28 -1.01
C10 -0.71 2.76 0.17
C11 -0.60 1.40 0.45
H12 1.92 -4.58 1.74
H13 1.61 -2.65 0.68
H14 -1.34 -3.08 1.57
H15 -1.75 -0.97 0.41
H16 1.03 0.41 -2.36
H17 0.84 2.84 -2.84
H18 -0.29 4.34 -1.22
H19 -1.19 3.41 0.89
H20 -0.97 0.99 1.38

Bonds of each atom but hydrogen, with their lengths:
N1: C2 1.28, H12 1.01
C2: N1 1.28, C3 1.45, H13 1.09
C3: C2 1.45, C4 1.34, H14 1.08
C4: C3 1.34, O5 1.36, H15 1.08
O5: C4 1.36, C6 1.38
C6: O5 1.38, C7 1.39, C11 1.39
C7: C6 1.39, C8 1.39, H16 1.08
C8: C7 1.39, C9 1.39, H17 1.08
C9: C8 1.39, C10 1.39, H18 1.08
C10: C9 1.39, C11 1.39, H19 1.08
C11: C6 1.39, C10 1.39, H20 1.08

Angles: N1–C2–C3 120°, C2–C3–C4 124°, C3–C4–O5 121°, C4–O5–C6 117°, O5–C6–C7 116°, O5–C6–C11 123°, C7–C6–C11 121°, C6–C7–C8 119°, C7–C8–C9 121°, C8–C9–C10 120°, C9–C10–C11 121°, C6–C11–C10 119°

C3=C4 Z: C2 and O5 on the same side

## C=C/C=C/C(=O)OCCCl

atom x y z
C1 0.78 0.84 -4.23
C2 0.24 0.07 -3.28
C3 0.48 0.28 -1.87
C4 -0.05 -0.48 -0.90
C5 0.25 -0.19 0.51
O6 0.97 0.69 0.92
O7 -0.40 -1.05 1.33
C8 -0.16 -0.88 2.73
C9 -1.02 0.24 3.26
Cl10 -0.80 0.34 5.03
H11 1.43 1.67 -3.97
H12 0.59 0.67 -5.28
H13 -0.41 -0.76 -3.56
H14 1.13 1.10 -1.58
H15 -0.71 -1.31 -1.11
H16 -0.43 -1.82 3.19
H17 0.90 -0.67 2.90
H18 -2.07 0.06 3.07
H19 -0.72 1.20 2.84

Bonds of each atom but hydrogen, with their lengths:
C1: C2 1.34, H11 1.09, H12 1.08
C2: C1 1.34, C3 1.45, H13 1.09
C3: C2 1.45, C4 1.34, H14 1.09
C4: C3 1.34, C5 1.47, H15 1.08
C5: C4 1.47, O6 1.21, O7 1.35
O6: C5 1.21
O7: C5 1.35, C8 1.43
C8: O7 1.43, C9 1.51, H16 1.08, H17 1.09
C9: C8 1.51, Cl10 1.79, H18 1.08, H19 1.09
Cl10: C9 1.79

Angles: C1–C2–C3 123°, C2–C3–C4 124°, C3–C4–C5 120°, C4–C5–O6 126°, C4–C5–O7 111°, O6–C5–O7 123°, C5–O7–C8 116°, O7–C8–C9 110°, C8–C9–Cl10 109°

C3=C4 E: C2 and C5 on opposite sides